A relaxed molecule, calculated positions (Å). Atoms in no particular order

8
C3HFO3
C 0.470 -0.371 0.157
H -0.524 -0.497 2.138
C 0.347 0.290 -1.214
F -0.615 -0.302 -1.929
O 1.002 1.179 -1.622
C -0.603 0.005 1.164
O 1.375 -1.114 0.425
O -1.452 0.810 0.881

SMILES: O=CC(=O)C(=O)F